**Acidities, calculated (gas phase, 298.15 K, from a machine-learned potential, ±2 kJ/mol)**

**N#CC1CN(C(F)(F)F)CCO1**

ion formed: atom | deprotonation enthalpy (kJ/mol)
- N#C[C-]1CN(C(F)(F)F)CCO1: C | 1526.5

**N#CC1CN(C(N)=O)CCO1**

- N#CC1CN(C([NH-])=O)CCO1: N | 1452.2
- N#C[C-]1CN(C(N)=O)CCO1: C | 1512.4

**N#CC1CN(CO)CCO1**

- N#CC1CN(C[O-])CCO1: O | 1494.5
- N#C[C-]1CN(CO)CCO1: C | 1532.7

**N#CC1CN(Cl)CCO1**

- N#C[C-]1CN(Cl)CCO1: C | 1527.3

**N#CC1CN(N)CCO1**

- N#C[C-]1CN(N)CCO1: C | 1542.2
- N#CC1CN([NH-])CCO1: N | 1577.5

**N#CC1CN(c2ccccc2)CCO1**

- N#C[C-]1CN(c2ccccc2)CCO1: C | 1532.7